**Electron affinities of radicals (computed, isolated molecules, 298.15 K, ±2 kJ/mol)**

radical: anion, electron affinity (kJ/mol)
- N#Cc1ccc(N[CH]C(=O)O)cc1: N#Cc1ccc(N[CH-]C(=O)O)cc1, 195
- N#Cc1ccc([N]CC(=O)O)cc1: N#Cc1ccc([N-]CC(=O)O)cc1, 318